Effects of one substituent, calculated (gas phase, 298.15 K, ±2 kJ/mol)

Bond dissociation enthalpy

| substituent | molecule | product | bond dissociation enthalpy (kJ/mol) |
| --- | --- | --- | --- |
| H | CN(C=O)CC1CCC1 | C[N]C=O + [CH2]C1CCC1 | 387 |
| methyl | CCN(C=O)CC1CCC1 | CC[N]C=O + [CH2]C1CCC1 | 389 |
| dimethylamino | CN(C)CN(C=O)CC1CCC1 | CN(C)C[N]C=O + [CH2]C1CCC1 | 391 |
| methylsulfinyl | CS(=O)CN(C=O)CC1CCC1 | CS(=O)C[N]C=O + [CH2]C1CCC1 | 392 |
| oxiranyl | O=CN(CC1CCC1)CC1CO1 | O=C[N]CC1CO1 + [CH2]C1CCC1 | 394 |
| methoxy | COCN(C=O)CC1CCC1 | COC[N]C=O + [CH2]C1CCC1 | 399 |
| acetoxy | CC(=O)OCN(C=O)CC1CCC1 | CC(=O)OC[N]C=O + [CH2]C1CCC1 | 403 |
| carbamoyl | NC(=O)CN(C=O)CC1CCC1 | NC(=O)C[N]C=O + [CH2]C1CCC1 | 403 |

| substituent | molecule | product | bond dissociation enthalpy (kJ/mol) |
| --- | --- | --- | --- |
| isopropenyl | C=C(C)NC(=S)NS(C)=O | C=C(C)NC(=S)[N]S(C)=O + [H] | 366 |
| 4-methoxyphenyl | COc1ccc(NC(=S)NS(C)=O)cc1 | COc1ccc(NC(=S)[N]S(C)=O)cc1 + [H] | 369 |
| 2-thienyl | CS(=O)NC(=S)Nc1cccs1 | CS(=O)[N]C(=S)Nc1cccs1 + [H] | 370 |
| bromo | CS(=O)NC(=S)NBr | CS(=O)[N]C(=S)NBr + [H] | 377 |
| H | CS(=O)NC(N)=S | CS(=O)[N]C(N)=S + [H] | 379 |
| ethynyl | C#CNC(=S)NS(C)=O | C#CNC(=S)[N]S(C)=O + [H] | 381 |
| hydroxymethyl | CS(=O)NC(=S)NCO | CS(=O)[N]C(=S)NCO + [H] | 386 |

Proton affinity

| substituent | molecule | product | proton affinity (kJ/mol) |
| --- | --- | --- | --- |
| trifluoromethyl | N#CN1CCN(C(F)(F)F)CC1 | N#CN1CC[NH+](C(F)(F)F)CC1 | 813 |
| fluoro | N#CN1CCN(F)CC1 | N#CN1CC[NH+](F)CC1 | 824 |
| mercapto | N#CN1CCN(S)CC1 | N#CN1CC[NH+](S)CC1 | 853 |
| methylthio | CSN1CCN(C#N)CC1 | CS[NH+]1CCN(C#N)CC1 | 876 |
| methoxy | CON1CCN(C#N)CC1 | CO[NH+]1CCN(C#N)CC1 | 877 |
| methyl | CN1CCN(C#N)CC1 | C[NH+]1CCN(C#N)CC1 | 911 |
| phenyl | N#CN1CCN(c2ccccc2)CC1 | N#CN1CC[NH+](c2ccccc2)CC1 | 913 |
| tert-butyl | CC(C)(C)N1CCN(C#N)CC1 | CC(C)(C)[NH+]1CCN(C#N)CC1 | 941 |